# Bond dissociation enthalpy by substituent, calculated (isolated molecules, 298.15 K, ±0.02 eV)

substituent      molecule         product                  bond dissociation enthalpy (eV)
dimethylamino    CC(S)CN(C)C      C[CH]S + [CH2]N(C)C      3.308
methoxycarbonyl  COC(=O)CC(C)S    [CH2]C(=O)OC + C[CH]S    3.497
cyclopropyl      CC(S)CC1CC1      C[CH]S + [CH2]C1CC1      3.503
chloro           CC(S)CCl         C[CH]S + [CH2]Cl         3.592
benzyl           CC(S)CCc1ccccc1  C[CH]S + [CH2]Cc1ccccc1  3.674